## Bond lengths and angles, computed (isolated molecules, atoms numbered as in the SMILES, hydrogens last)

### COC[C@@H]1N[C@H]1C1CC1

bond,length (Å)
C1-O2,1.409
O2-C3,1.409
C3-C4,1.501
C4-N5,1.468
N5-C6,1.477
C6-C7,1.491
C7-C8,1.500
C8-C9,1.504
C6-C4,1.475
C9-C7,1.502

angle,value (degrees)
C1-O2-C3,111.6
O2-C3-C4,109.4
C3-C4-N5,119.6
C3-C4-C6,121.7
N5-C4-C6,60.2
C4-N5-C6,60.1
N5-C6-C7,116.1
N5-C6-C4,59.6
C7-C6-C4,121.7
C6-C7-C8,119.6
C6-C7-C9,119.1
C8-C7-C9,60.1
C7-C8-C9,60.0
C8-C9-C7,59.9

### COC[C@@H]1N[C@H]1CCl

bond,length (Å)
C1-O2,1.410
O2-C3,1.408
C3-C4,1.502
C4-N5,1.468
N5-C6,1.476
C6-C7,1.494
C7-Cl8,1.790
C6-C4,1.471

angle,value (degrees)
C1-O2-C3,111.7
O2-C3-C4,109.1
C3-C4-N5,119.7
C3-C4-C6,120.7
N5-C4-C6,60.3
C4-N5-C6,59.9
N5-C6-C7,114.0
N5-C6-C4,59.8
C7-C6-C4,120.2
C6-C7-Cl8,110.4